## Calculated electron affinities of radicals (gas phase, 298.15 K, from a machine-learned potential, ±1.9 kJ/mol)

radical,anion,electron affinity (kJ/mol)
CC12C[N]CCC1C2,CC12C[N-]CCC1C2,83
BrC1CCC[N]C1,BrC1CCC[N-]C1,105
C=CC=C[CH]C(C)=O,C=CC=C[CH-]C(C)=O,183
[CH2]C(=O)CC=CC=C,C=CC=CCC([CH2-])=O,196
[O]CC1CCC1C=O,O=CC1CCC1C[O-],216
O=C[C]1CCC1CO,O=C[C-]1CCC1CO,217